Proton affinities (calculated, gas phase, 298.15 K, machine-learned potential, ±0.02 eV)

OC1CCCCC1Br

ion formed: atom | proton affinity (eV)
- [OH2+]C1CCCCC1Br: O | 8.290

CSc1cccc(OCC(C)=O)c1

- C[SH+]c1cccc(OCC(C)=O)c1: S | 8.809
- CSc1cccc(OCC(C)=[OH+])c1: O | 8.716
- CSc1cccc([OH+]CC(C)=O)c1: O | 8.583

CS(=O)(=O)CNC(=O)c1cccc(C(=O)O)c1

- CS(=O)(=O)CNC(=[OH+])c1cccc(C(=O)O)c1: O | 9.211
- CS(=O)(=O)CNC(=O)c1cccc(C(O)=[OH+])c1: O | 8.796

FCN1C=CCC1

- FC[NH+]1C=CCC1: N | 9.211

C=CCC1CCC1C(=O)O

- C=CCC1CCC1C(O)=[OH+]: O | 8.827

CC(C)(C)CNC(=O)CF

- CC(C)(C)CNC(=[OH+])CF: O | 9.041